Reaction energies, calculated (gas phase, 298.15 K, ±1.8 to 4 kJ/mol)

reaction	reaction enthalpy (kJ/mol)
N#Cc1ccc(CC(=O)OO)cc1[N+](=O)[O-] + O (water) ⇌ N#Cc1ccc(CC(=O)OO)cc1 + O[N+](=O)[O-] (nitric acid)	95
NCC(=O)O (glycine) + O (water) ⇌ NCC(=O)OO + [H][H] (hydrogen)	330
CC(=O)OO (peracetic acid) + CCN (ethylamine) ⇌ NCCC(=O)OO + C (methane)	-14
Nc1ccc(CC(=O)O)cc1 + CS(C)=O (dimethyl sulfoxide) ⇌ Nc1ccc(CC(=O)OO)cc1 + CSC (dimethyl sulfide)	197
O=C(O)CBr + CS(C)=O (dimethyl sulfoxide) ⇌ O=C(CBr)OO + CSC (dimethyl sulfide)	203
O=C(O)CC(F)(F)F + O (water) ⇌ O=C(CC(F)(F)F)OO + [H][H] (hydrogen)	333
CCC1CC1 (ethylcyclopropane) + O=COO (performic acid) ⇌ O=C(CC1CC1)OO + C (methane)	-43
O=C(O)CCCO + O (water) ⇌ O=C(CCCO)OO + [H][H] (hydrogen)	328